Torsional energies of O=CC(=O)C1CCC1 (computed, gas phase, the rest relaxed at each angle, atoms numbered as in the SMILES, hydrogens last, ±0.1 kcal/mol)

O1-C2-C3-O4 angle (degrees)	torsional energy (kcal/mol)
-150	0.7
-120	2.8
-90	5.2
-60	5.6
-30	5.2
0	4.9
30	5.2
60	5.6
90	5.2
120	2.8
150	0.7
180	0.0